Calculated geometry (isolated molecules, Å, at the energy minimum)

**CC(=O)[C@](N)(O)Cc1ccc(C#N)cc1, C11H12N2O2**

Rotational constants (GHz): 1.896, 0.269, 0.254

27
CC(=O)[C@](N)(O)Cc1ccc(C#N)cc1 C11H12N2O2
C 0.47 3.51 1.35
C 1.37 2.66 0.53
O 2.34 3.10 -0.05
C 1.07 1.15 0.40
N 0.71 0.64 1.70
O 2.21 0.52 -0.13
C -0.11 0.98 -0.57
C -0.53 -0.45 -0.70
C 0.21 -1.36 -1.47
C -0.16 -2.69 -1.54
C -1.29 -3.14 -0.85
C -1.67 -4.52 -0.92
N -1.98 -5.64 -0.98
C -2.04 -2.25 -0.09
C -1.66 -0.92 -0.01
H 0.65 3.30 2.41
H -0.58 3.28 1.17
H 0.67 4.56 1.15
H 1.53 0.63 2.30
H 0.41 -0.33 1.61
H 2.79 1.24 -0.44
H 0.21 1.37 -1.54
H -0.96 1.58 -0.22
H 1.09 -1.01 -1.99
H 0.41 -3.39 -2.14
H -2.91 -2.60 0.44
H -2.24 -0.23 0.58

**CC(=O)O[C@H]1C[C@H]1C1CCC1, C9H14O2**

Rotational constants (GHz): 1.619, 0.808, 0.630

25
CC(=O)O[C@H]1C[C@H]1C1CCC1 C9H14O2
C 2.77 -0.88 1.75
C 1.75 -1.41 0.79
O 1.96 -1.79 -0.33
O 0.52 -1.39 1.35
C -0.53 -1.80 0.49
C -1.89 -1.34 0.87
C -1.20 -0.76 -0.35
C -0.72 0.66 -0.32
C 0.38 1.09 -1.32
C -0.35 2.44 -1.46
C -1.62 1.75 -0.93
H 2.67 -1.36 2.71
H 2.60 0.19 1.89
H 3.76 -1.04 1.34
H -0.38 -2.79 0.08
H -2.71 -2.02 0.75
H -1.94 -0.70 1.74
H -1.55 -1.10 -1.31
H -0.43 0.94 0.69
H 0.32 0.50 -2.24
H 1.42 1.09 -0.98
H -0.39 2.90 -2.45
H 0.03 3.17 -0.75
H -2.21 1.34 -1.75
H -2.27 2.31 -0.26

**CC(=O)O[C@H]1C[C@@H]1C1CCC1, C9H14O2**

Rotational constants (GHz): 2.241, 0.590, 0.498

25
CC(=O)O[C@H]1C[C@@H]1C1CCC1 C9H14O2
C -1.02 -4.00 0.39
C -0.86 -2.63 -0.20
O -0.18 -2.35 -1.15
O -1.57 -1.73 0.50
C -1.45 -0.40 0.04
C -1.77 0.66 1.04
C -0.34 0.44 0.58
C 0.34 1.43 -0.30
C 1.17 2.57 0.34
C 2.19 2.41 -0.81
C 1.62 0.99 -1.05
H -0.54 -4.04 1.36
H -2.08 -4.23 0.53
H -0.56 -4.73 -0.27
H -1.73 -0.27 -1.00
H -2.03 0.32 2.03
H -2.29 1.54 0.69
H 0.30 -0.06 1.30
H -0.37 1.85 -1.01
H 1.60 2.24 1.29
H 0.70 3.54 0.48
H 3.25 2.50 -0.57
H 1.96 3.08 -1.64
H 1.52 0.64 -2.08
H 2.16 0.24 -0.47

**COC[C@H](c1ccccc1)C(F)F, C10H12F2O**

Rotational constants (GHz): 1.229, 0.495, 0.436

25
COC[C@H](c1ccccc1)C(F)F C10H12F2O
C 3.05 0.72 -2.29
O 1.78 1.15 -1.83
C 1.27 0.30 -0.84
C -0.10 0.81 -0.42
C -0.68 -0.02 0.70
C -0.88 -1.39 0.57
C -1.40 -2.13 1.63
C -1.73 -1.51 2.83
C -1.54 -0.14 2.97
C -1.02 0.60 1.91
C -1.01 0.91 -1.63
F -1.20 -0.32 -2.19
F -2.23 1.37 -1.25
H 2.99 -0.29 -2.70
H 3.78 0.73 -1.47
H 3.36 1.41 -3.06
H 1.94 0.28 0.04
H 1.20 -0.73 -1.22
H 0.03 1.84 -0.07
H -0.64 -1.89 -0.36
H -1.56 -3.19 1.51
H -2.14 -2.08 3.64
H -1.79 0.36 3.89
H -0.87 1.66 2.02
H -0.61 1.56 -2.39

**COC(CC(=O)O)(OC)C(F)(F)F, C6H9F3O4**

Rotational constants (GHz): 1.128, 0.637, 0.578

22
COC(CC(=O)O)(OC)C(F)(F)F C6H9F3O4
C 0.66 1.14 -1.75
O 1.26 0.68 -0.54
C 0.47 -0.14 0.25
C 0.01 -1.45 -0.43
C -1.38 -1.35 -1.01
O -1.66 -0.85 -2.07
O -2.29 -1.93 -0.21
O -0.69 0.48 0.71
C -0.53 1.72 1.39
C 1.41 -0.52 1.41
F 0.74 -1.15 2.38
F 2.01 0.53 1.96
F 2.37 -1.35 0.99
H -0.31 1.60 -1.55
H 0.52 0.33 -2.46
H 1.35 1.88 -2.15
H 0.71 -1.68 -1.23
H 0.02 -2.25 0.30
H -3.14 -1.82 -0.64
H 0.20 2.35 0.88
H -1.51 2.20 1.36
H -0.23 1.57 2.42

**COC(=O)CC(=O)NC[N+](=O)[O-], C5H8N2O5**

Rotational constants (GHz): 1.794, 0.491, 0.439

20
COC(=O)CC(=O)NC[N+](=O)[O-] C5H8N2O5
C 1.21 0.29 3.40
O 0.89 -0.72 2.42
C 0.02 -0.34 1.49
O -0.49 0.76 1.46
C -0.29 -1.46 0.53
C -0.41 -1.07 -0.93
O -0.04 -1.81 -1.81
N -1.02 0.13 -1.18
C -1.00 0.63 -2.50
N 0.36 1.21 -2.89
O 0.44 1.60 -4.04
O 1.23 1.27 -2.05
H 1.63 1.16 2.91
H 0.31 0.57 3.94
H 1.93 -0.17 4.06
H -1.25 -1.88 0.84
H 0.46 -2.24 0.60
H -1.09 0.77 -0.40
H -1.70 1.45 -2.63
H -1.18 -0.16 -3.22